Reaction thermochemistry (calculated, gas phase, 298.15 K, ±3 kJ/mol)

{"reaction": "COc1ccc(CCC2CO2)cc1 + C -> CCC1CO1 + COc1ccc(C)cc1", "reaction_enthalpy_kj_per_mol": 14.4, "delta_g_kj_per_mol": 1.4}
{"reaction": "COc1ccc(CCC2CO2)cc1 + ClCl -> ClCOc1ccc(CCC2CO2)cc1 + Cl", "reaction_enthalpy_kj_per_mol": -126.5, "delta_g_kj_per_mol": -122.9}
{"reaction": "COc1ccc(CCC2CO2)cc1 + O[N+](=O)[O-] -> COc1ccc(CCC2CO2)cc1[N+](=O)[O-] + O", "reaction_enthalpy_kj_per_mol": -104.3, "delta_g_kj_per_mol": -98.0}
{"reaction": "COc1ccc(CCC2CO2)cc1 + ClCl -> COc1ccc(CCC2CO2)c(Cl)c1 + Cl", "reaction_enthalpy_kj_per_mol": -126.9, "delta_g_kj_per_mol": -123.5}
{"reaction": "COc1ccc(CCC2CO2)cc1 + C -> CC1CO1 + CCc1ccc(OC)cc1", "reaction_enthalpy_kj_per_mol": 14.3, "delta_g_kj_per_mol": 3.7}
{"reaction": "COc1ccc(CCC2CO2)cc1 + ClCl -> COc1ccc(CCC2CO2)cc1Cl + Cl", "reaction_enthalpy_kj_per_mol": -116.9, "delta_g_kj_per_mol": -113.8}
{"reaction": "COc1ccc(CCC2CO2)cc1 + O -> COc1ccc(CCC(O)CO)cc1", "reaction_enthalpy_kj_per_mol": -94.1, "delta_g_kj_per_mol": -47.7}
{"reaction": "COc1ccc(CCC2CO2)cc1 + ClCl -> COc1ccc(CCC2OC2Cl)cc1 + Cl", "reaction_enthalpy_kj_per_mol": -132.1, "delta_g_kj_per_mol": -128.1}
{"reaction": "COc1ccc(CCF)cc1 + O[N+](=O)[O-] -> COc1ccc(CCF)c([N+](=O)[O-])c1 + O", "reaction_enthalpy_kj_per_mol": -121.5, "delta_g_kj_per_mol": -112.9}
{"reaction": "COc1ccc(CCF)cc1 + O[N+](=O)[O-] -> COc1ccc(CCF)cc1[N+](=O)[O-] + O", "reaction_enthalpy_kj_per_mol": -103.9, "delta_g_kj_per_mol": -97.1}
{"reaction": "COc1ccc(CCF)cc1 + ClCl -> COc1ccc(CCF)cc1Cl + Cl", "reaction_enthalpy_kj_per_mol": -115.6, "delta_g_kj_per_mol": -113.1}
{"reaction": "COc1ccc(CCF)cc1 + ClCl -> COc1ccc(CC(F)Cl)cc1 + Cl", "reaction_enthalpy_kj_per_mol": -131.7, "delta_g_kj_per_mol": -128.0}
{"reaction": "COc1ccc(CCF)cc1 + ClCl -> COc1ccc(CCF)c(Cl)c1 + Cl", "reaction_enthalpy_kj_per_mol": -124.7, "delta_g_kj_per_mol": -121.3}
{"reaction": "COc1ccc(CCF)cc1 + C -> CCF + COc1ccc(C)cc1", "reaction_enthalpy_kj_per_mol": 10.9, "delta_g_kj_per_mol": 0.6}
{"reaction": "COc1ccc(CCF)cc1 + C -> CCc1ccc(OC)cc1 + CF", "reaction_enthalpy_kj_per_mol": 26.6, "delta_g_kj_per_mol": 21.5}
{"reaction": "COc1ccc(CCF)cc1 + ClCl -> FCCc1ccc(OCCl)cc1 + Cl", "reaction_enthalpy_kj_per_mol": -125.9, "delta_g_kj_per_mol": -122.6}
{"reaction": "COc1ccc(CCO)cc1 + C -> CCc1ccc(OC)cc1 + CO", "reaction_enthalpy_kj_per_mol": 29.7, "delta_g_kj_per_mol": 19.9}
{"reaction": "COc1ccc(CCO)cc1 + C -> CCO + COc1ccc(C)cc1", "reaction_enthalpy_kj_per_mol": 17.1, "delta_g_kj_per_mol": 4.9}
{"reaction": "COc1ccc(CCO)cc1 + ClCl -> OCCc1ccc(OCCl)cc1 + Cl", "reaction_enthalpy_kj_per_mol": -125.9, "delta_g_kj_per_mol": -122.7}
{"reaction": "COc1ccc(CCO)cc1 + O[N+](=O)[O-] -> COc1ccc(CCO)c([N+](=O)[O-])c1 + O", "reaction_enthalpy_kj_per_mol": -117.5, "delta_g_kj_per_mol": -111.0}
{"reaction": "COc1ccc(CCO)cc1 + ClCl -> COc1ccc(CCO)c(Cl)c1 + Cl", "reaction_enthalpy_kj_per_mol": -124.0, "delta_g_kj_per_mol": -121.3}
{"reaction": "COc1ccc(CCO)cc1 + O[N+](=O)[O-] -> COc1ccc(CCO)cc1[N+](=O)[O-] + O", "reaction_enthalpy_kj_per_mol": -103.5, "delta_g_kj_per_mol": -98.1}
{"reaction": "COc1ccc(CCO)cc1 + ClCl -> COc1ccc(CC(O)Cl)cc1 + Cl", "reaction_enthalpy_kj_per_mol": -143.9, "delta_g_kj_per_mol": -139.6}
{"reaction": "COc1ccc(CCO)cc1 + ClCl -> COc1ccc(CCO)cc1Cl + Cl", "reaction_enthalpy_kj_per_mol": -115.0, "delta_g_kj_per_mol": -112.6}
{"reaction": "CP(C)CCC(F)F + ClCl -> CP(CCl)CCC(F)F + Cl", "reaction_enthalpy_kj_per_mol": -115.5, "delta_g_kj_per_mol": -111.9}
{"reaction": "CP(C)CCC(F)F + C -> CCC(F)F + CP(C)C", "reaction_enthalpy_kj_per_mol": 4.7, "delta_g_kj_per_mol": -1.3}
{"reaction": "CP(C)CCC(F)F + ClCl -> CP(C)CC(Cl)C(F)F + Cl", "reaction_enthalpy_kj_per_mol": -115.0, "delta_g_kj_per_mol": -111.0}
{"reaction": "CP(C)CCC(F)F + C -> CCCP(C)C + FCF", "reaction_enthalpy_kj_per_mol": 39.7, "delta_g_kj_per_mol": 31.5}
{"reaction": "CP(C)CCCCO + ClCl -> CP(C)CCC(Cl)CO + Cl", "reaction_enthalpy_kj_per_mol": -139.2, "delta_g_kj_per_mol": -138.6}
{"reaction": "CP(C)CCCCO + ClCl -> CP(C)C(Cl)CCCO + Cl", "reaction_enthalpy_kj_per_mol": -131.0, "delta_g_kj_per_mol": -129.7}
{"reaction": "CP(C)CCCCO -> CP(C)CCCC=O + [H][H]", "reaction_enthalpy_kj_per_mol": 66.1, "delta_g_kj_per_mol": 27.0}
{"reaction": "CP(C)CCCCO + C -> CCCCO + CP(C)C", "reaction_enthalpy_kj_per_mol": 5.9, "delta_g_kj_per_mol": -4.0}
{"reaction": "CP(C)CCCCO + C -> CCCO + CCP(C)C", "reaction_enthalpy_kj_per_mol": 11.0, "delta_g_kj_per_mol": -1.6}
{"reaction": "CP(C)CCCCO -> C=CCCP(C)C + O", "reaction_enthalpy_kj_per_mol": 33.4, "delta_g_kj_per_mol": -17.4}
{"reaction": "CP(C)CCCCl + ClCl -> CP(C)CCC(Cl)Cl + Cl", "reaction_enthalpy_kj_per_mol": -115.7, "delta_g_kj_per_mol": -111.7}
{"reaction": "CP(C)CCCCl + C -> CCCl + CCP(C)C", "reaction_enthalpy_kj_per_mol": 12.4, "delta_g_kj_per_mol": 3.4}
{"reaction": "CP(C)CCCCl + C -> CCCCl + CP(C)C", "reaction_enthalpy_kj_per_mol": 6.4, "delta_g_kj_per_mol": 0.7}
{"reaction": "CP(C)CCCCl + O -> CP(C)CCCO + Cl", "reaction_enthalpy_kj_per_mol": 22.9, "delta_g_kj_per_mol": 27.4}
{"reaction": "CP(C)CCCCl -> C=CCP(C)C + Cl", "reaction_enthalpy_kj_per_mol": 57.9, "delta_g_kj_per_mol": 13.4}
{"reaction": "CP(C)CCCCl + ClCl -> CP(CCl)CCCCl + Cl", "reaction_enthalpy_kj_per_mol": -113.8, "delta_g_kj_per_mol": -109.8}
{"reaction": "CP(C)CCCN + C -> CCCN + CP(C)C", "reaction_enthalpy_kj_per_mol": 6.8, "delta_g_kj_per_mol": 2.2}
{"reaction": "CP(C)CCCN + ClCl -> CP(C)CC(Cl)CN + Cl", "reaction_enthalpy_kj_per_mol": -135.5, "delta_g_kj_per_mol": -130.4}
{"reaction": "CP(C)CCCN + C -> CCN + CCP(C)C", "reaction_enthalpy_kj_per_mol": 12.0, "delta_g_kj_per_mol": 4.8}
{"reaction": "CP(C)CCCN + ClCl -> CP(CCl)CCCN + Cl", "reaction_enthalpy_kj_per_mol": -116.9, "delta_g_kj_per_mol": -112.3}
{"reaction": "CP(C)CCS(C)=O + C -> CCS(C)=O + CP(C)C", "reaction_enthalpy_kj_per_mol": 7.5, "delta_g_kj_per_mol": 1.8}
{"reaction": "CP(C)CCS(C)=O + C -> CCP(C)C + CS(C)=O", "reaction_enthalpy_kj_per_mol": 16.4, "delta_g_kj_per_mol": 7.8}
{"reaction": "CP(C)CCS(C)=O + ClCl -> CP(C)C(Cl)CS(C)=O + Cl", "reaction_enthalpy_kj_per_mol": -122.6, "delta_g_kj_per_mol": -118.6}
{"reaction": "CP(C)CCS(C)=O + ClCl -> CP(C)CC(Cl)S(C)=O + Cl", "reaction_enthalpy_kj_per_mol": -117.3, "delta_g_kj_per_mol": -112.7}
{"reaction": "CS(=O)(=O)CCBr + ClCl -> O=S(=O)(CCl)CCBr + Cl", "reaction_enthalpy_kj_per_mol": -96.6, "delta_g_kj_per_mol": -90.7}
{"reaction": "CS(=O)(=O)CCBr -> C=CS(C)(=O)=O + Br", "reaction_enthalpy_kj_per_mol": 76.1, "delta_g_kj_per_mol": 33.8}
{"reaction": "CS(=O)(=O)CCBr + C -> CCBr + CS(C)(=O)=O", "reaction_enthalpy_kj_per_mol": 3.9, "delta_g_kj_per_mol": -1.5}
{"reaction": "CS(=O)(=O)CCBr + C -> CBr + CCS(C)(=O)=O", "reaction_enthalpy_kj_per_mol": 7.8, "delta_g_kj_per_mol": 3.3}
{"reaction": "CS(=O)(=O)CCBr + Cl -> CS(=O)(=O)CCCl + Br", "reaction_enthalpy_kj_per_mol": 7.9, "delta_g_kj_per_mol": 10.1}
{"reaction": "CS(=O)(=O)CCBr + ClCl -> CS(=O)(=O)C(Cl)CBr + Cl", "reaction_enthalpy_kj_per_mol": -104.8, "delta_g_kj_per_mol": -100.6}
{"reaction": "CS(=O)(=O)CCBr + N -> CS(=O)(=O)CCN + Br", "reaction_enthalpy_kj_per_mol": 12.5, "delta_g_kj_per_mol": 17.4}
{"reaction": "CS(=O)(=O)CCC=O + O -> CS(=O)(=O)CCC(O)O", "reaction_enthalpy_kj_per_mol": -37.6, "delta_g_kj_per_mol": 14.4}
{"reaction": "CS(=O)(=O)CCC=O + C -> CCC=O + CS(C)(=O)=O", "reaction_enthalpy_kj_per_mol": 12.5, "delta_g_kj_per_mol": 6.0}
{"reaction": "CS(=O)(=O)CCC=O + ClCl -> CS(=O)(=O)C(Cl)CC=O + Cl", "reaction_enthalpy_kj_per_mol": -105.1, "delta_g_kj_per_mol": -101.6}
{"reaction": "CS(=O)(=O)CCC=O + C -> CC=O + CCS(C)(=O)=O", "reaction_enthalpy_kj_per_mol": 10.3, "delta_g_kj_per_mol": 1.5}
{"reaction": "CS(=O)(=O)CCC=O + ClCl -> CS(=O)(=O)CC(Cl)C=O + Cl", "reaction_enthalpy_kj_per_mol": -107.1, "delta_g_kj_per_mol": -102.5}
{"reaction": "CS(=O)(=O)CCC=O + NO -> CS(=O)(=O)CCC=NO + O", "reaction_enthalpy_kj_per_mol": -52.2, "delta_g_kj_per_mol": -45.8}
{"reaction": "CS(=O)(=O)CCC=O + C#N -> CS(=O)(=O)CCC(O)C#N", "reaction_enthalpy_kj_per_mol": -60.9, "delta_g_kj_per_mol": -9.6}
{"reaction": "CS(=O)(=O)CCC=O + OO -> CS(=O)(=O)CCC(=O)O + O", "reaction_enthalpy_kj_per_mol": -368.9, "delta_g_kj_per_mol": -360.4}
{"reaction": "CS(=O)(=O)CCCC(=O)O + C -> CCC(=O)O + CCS(C)(=O)=O", "reaction_enthalpy_kj_per_mol": 12.8, "delta_g_kj_per_mol": -0.3}
{"reaction": "CS(=O)(=O)CCCC(=O)O -> CCCS(C)(=O)=O + O=C=O", "reaction_enthalpy_kj_per_mol": -24.3, "delta_g_kj_per_mol": -72.0}
{"reaction": "CS(=O)(=O)CCCC(=O)O + CO -> COC(=O)CCCS(C)(=O)=O + O", "reaction_enthalpy_kj_per_mol": -22.1, "delta_g_kj_per_mol": -13.4}
{"reaction": "CS(=O)(=O)CCCC(=O)O + CN -> CNC(=O)CCCS(C)(=O)=O + O", "reaction_enthalpy_kj_per_mol": -33.4, "delta_g_kj_per_mol": -29.0}
{"reaction": "CS(=O)(=O)CCCC(=O)O + C -> CCCCS(C)(=O)=O + O=CO", "reaction_enthalpy_kj_per_mol": 44.1, "delta_g_kj_per_mol": 32.2}
{"reaction": "CS(=O)(=O)CCCC(=O)O + ClCl -> CS(=O)(=O)CCC(Cl)C(=O)O + Cl", "reaction_enthalpy_kj_per_mol": -105.9, "delta_g_kj_per_mol": -102.8}
{"reaction": "CS(=O)(=O)CCCC(=O)O + ClCl -> O=C(O)CCCS(=O)(=O)CCl + Cl", "reaction_enthalpy_kj_per_mol": -98.5, "delta_g_kj_per_mol": -93.3}
{"reaction": "CS(=O)(=O)CCCN + C -> CCCS(C)(=O)=O + CN", "reaction_enthalpy_kj_per_mol": 24.1, "delta_g_kj_per_mol": 11.9}
{"reaction": "CS(=O)(=O)CCCN + C -> CCCN + CS(C)(=O)=O", "reaction_enthalpy_kj_per_mol": 19.2, "delta_g_kj_per_mol": 9.0}
{"reaction": "CS(=O)(=O)CCCN + ClCl -> CS(=O)(=O)C(Cl)CCN + Cl", "reaction_enthalpy_kj_per_mol": -113.7, "delta_g_kj_per_mol": -113.2}
{"reaction": "CS(=O)(=O)CCCN + ClCl -> NCCCS(=O)(=O)CCl + Cl", "reaction_enthalpy_kj_per_mol": -95.9, "delta_g_kj_per_mol": -91.7}